Electron affinities of radicals, computed (isolated molecules, 298.15 K, from a machine-learned potential, ±0.017 eV):

| radical | anion | electron affinity (eV) |
| --- | --- | --- |
| O=C[CH][SiH2]O | O=C[CH-][SiH2]O | 2.722 |
| [O][SiH2]CC=O | O=CC[SiH2][O-] | 3.806 |